**Heats of reaction (calculated, gas phase, 298.15 K, machine-learned potential, ±0.7 kcal/mol)**

{"reaction": "OCC1CSCC1O + ClCl ⇌ OCC1CSC(Cl)C1O + Cl", "type": "chlorination of a saturated carbon", "delta_h_kcal_per_mol": -28.8}
{"reaction": "COc1ccc2ccc(S(C)(=O)=O)cc2n1 + ClCl ⇌ COc1ccc2c(Cl)cc(S(C)(=O)=O)cc2n1 + Cl", "type": "chlorination of the aromatic ring", "delta_h_kcal_per_mol": -28.5}
{"reaction": "C=CCC(C)C#N + Cl ⇌ CC(C#N)CCCCl", "type": "addition of hydrogen chloride to the C=C bond", "delta_h_kcal_per_mol": -15.4}
{"reaction": "OCPCCl + ClCl ⇌ OC(Cl)PCCl + Cl", "type": "chlorination of a saturated carbon", "delta_h_kcal_per_mol": -31.7}
{"reaction": "CN=C(Cc1ccc(N)cc1)c1ccco1 + ClCl ⇌ Nc1ccc(CC(=NCCl)c2ccco2)cc1 + Cl", "type": "chlorination of a saturated carbon", "delta_h_kcal_per_mol": -29.2}
{"reaction": "CC(=O)NC=C=Cc1ccccc1 + BrBr ⇌ CC(=O)NC=C(Br)C(Br)c1ccccc1", "type": "addition of bromine to the C=C bond", "delta_h_kcal_per_mol": -38.8}